Conformers of CS(=O)(=O)c1c(/C=N/O)cnc2c1[C@H](B(O)O)CC2 (computed, gas phase, atoms numbered as in the SMILES, hydrogens last, machine-learned potential, ±0.004 eV)

{"conformer": "1", "shape": "C1-S2-C5-C6 -69°; C5-C6-C7-N8 144°; C7-N8-O9-H24 179°; C13-C14-B15-O16 -95°; C14-B15-O16-H27 179°; hydrogen bond O17-H···O4 1.86 Å", "delta_e_ev": 0.000}
{"conformer": "2", "shape": "C1-S2-C5-C6 -66°; C5-C6-C7-N8 149°; C7-N8-O9-H24 180°; C13-C14-B15-O16 165°; C14-B15-O16-H27 -9°", "delta_e_ev": 0.109}
{"conformer": "3", "shape": "C1-S2-C5-C6 -68°; C5-C6-C7-N8 147°; C7-N8-O9-H24 179°; C13-C14-B15-O16 160°; C14-B15-O16-H27 -10°", "delta_e_ev": 0.236}
{"conformer": "4", "shape": "C1-S2-C5-C6 -65°; C5-C6-C7-N8 148°; C7-N8-O9-H24 179°; C13-C14-B15-O16 172°; C14-B15-O16-H27 -180°", "delta_e_ev": 0.238}
{"conformer": "5", "shape": "C1-S2-C5-C6 71°; C5-C6-C7-N8 -145°; C7-N8-O9-H24 -180°; C13-C14-B15-O16 -15°; C14-B15-O16-H27 178°", "delta_e_ev": 0.263}